**Computed tautomeric equilibria (gas phase, 298.15 K, ±0.5 kcal/mol)**

tautomer A: tautomer B, ΔH (A to B) (kcal/mol), ΔG (A to B) (kcal/mol)
CC(=O)N=c1ccc(F)n[nH]1: CC(=O)Nc1ccc(F)nn1, -5.7, -6.2
CC(O)=Nc1ccc(F)nn1: CC(=O)Nc1ccc(F)nn1, -5.4, -6.4
C=C(O)N=c1ccc(F)n[nH]1: CC(=O)Nc1ccc(F)nn1, -29.6, -30.4
C=C(O)Nc1ccc(F)nn1: CC(=O)Nc1ccc(F)nn1, -23.1, -24.0
CCNS(=O)(=O)C1=CC=CC(=S)C1: CCNS(=O)(=O)c1cccc(S)c1, -24.1, -24.1
NC(=O)CSC=C(N)O: NC(=O)CSCC(N)=O, -20.0, -19.6
N=C(O)CSC=C(N)O: NC(=O)CSCC(N)=O, -33.0, -32.9
NC(O)=CSC=C(N)O: NC(=O)CSCC(N)=O, -37.9, -37.8
N=C(O)CSCC(N)=O: NC(=O)CSCC(N)=O, -12.4, -13.0
C#CN1CCC(CO)C=C1O: C#CN1CCC(CO)CC1=O, -18.1, -18.4
C=C(O)c1cccc2ccc(Br)cc12: CC(=O)c1cccc2ccc(Br)cc12, -11.3, -11.3
c1ccc(Cc2cnc[nH]2)cc1: c1ccc(Cc2c[nH]cn2)cc1, 0.1, 0.2